Reaction enthalpies from bond strengths (computed, isolated molecules, 298.15 K, bond dissociation enthalpies in kJ/mol, from a machine-learned potential, ±2 kJ/mol)

CC(=O)Br + hydrogen peroxide, OO → O=C(Br)CO + water, O: ΔH -249 kJ/mol
  broken: C-H in CC(=O)Br 410, O-O in hydrogen peroxide, OO 210
  formed: C-O in O=C(Br)CO 373, H-O in water, O 496

CC(=O)C(=O)CC1CC1 + bromine, BrBr → CC(=O)Br + O=C(Br)CC1CC1: ΔH -84 kJ/mol
  broken: C-C in CC(=O)C(=O)CC1CC1 307, Br-Br in bromine, BrBr 192
  formed: C-Br in CC(=O)Br 290, C-Br in O=C(Br)CC1CC1 293